# Acidities of c1ncc(NCC2CCSCC3CCCCCC3C2)o1, calculated (gas phase, 298.15 K, machine-learned potential, ±3 kJ/mol)

ion formed: atom; deprotonation enthalpy (kJ/mol)
- c1ncc([N-]CC2CCSCC3CCCCCC3C2)o1: N; 1468.2